## Conformers of C=C(C)NC(=S)NCc1ccccc1 (calculated, gas phase, atoms numbered as in the SMILES, hydrogens last, ±0.4 kJ/mol)

conformer  shape                                                                                         energy above the lowest (kJ/mol)
1          C1-C2-N4-C5 28°; C2-N4-C5-S6 -173°; N4-C5-N7-C8 174°; C5-N7-C8-C9 -102°; N7-C8-C9-C10 62°     0.00
2          C1-C2-N4-C5 -28°; C2-N4-C5-S6 174°; N4-C5-N7-C8 -175°; C5-N7-C8-C9 -172°; N7-C8-C9-C10 -108°  0.10
3          C1-C2-N4-C5 -33°; C2-N4-C5-S6 172°; N4-C5-N7-C8 177°; C5-N7-C8-C9 -104°; N7-C8-C9-C10 56°     0.48
4          C1-C2-N4-C5 144°; C2-N4-C5-S6 163°; N4-C5-N7-C8 -180°; C5-N7-C8-C9 -164°; N7-C8-C9-C10 65°    11.86
5          C1-C2-N4-C5 7°; C2-N4-C5-S6 0°; N4-C5-N7-C8 19°; C5-N7-C8-C9 -75°; N7-C8-C9-C10 147°          11.92